Electron affinities of radicals (computed, isolated molecules, 298.15 K, ±0.6 kcal/mol)

radical	anion	electron affinity (kcal/mol)
[CH2]C(=O)c1cc[nH]n1	[CH2-]C(=O)c1cc[nH]n1	41.3
C=CC=C([CH]C(=O)O)C(=O)c1ccncc1	C=CC=C([CH-]C(=O)O)C(=O)c1ccncc1	55.8
C=CC=C(CC([O])=O)C(=O)c1ccncc1	C=CC=C(CC(=O)[O-])C(=O)c1ccncc1	91.6
COP([O])(=O)OCc1ccncc1	COP(=O)([O-])OCc1ccncc1	107.0